# Bond dissociation enthalpies (computed, gas phase, 298.15 K, from a machine-learned potential, ±0.5 kcal/mol)

## O=C1CC(S)CCN1O

| bond | radicals formed | bond dissociation enthalpy (kcal/mol) |
| --- | --- | --- |
| N-O | O=C1CC(S)CC[N]1 + hydroxyl radical ([OH]) | 71.9 |
| C-S | O=C1C[CH]CCN1O + sulfanyl radical ([SH]) | 73.7 |
| O-H | [O]N1CCC(S)CC1=O + hydrogen atom ([H]) | 84.0 |
| S-H | O=C1CC([S])CCN1O + hydrogen atom ([H]) | 87.9 |
| C-H | O=C1CC(S)C[CH]N1O + hydrogen atom ([H]) | 91.5 |
| C-H | O=C1[CH]C(S)CCN1O + hydrogen atom ([H]) | 93.3 |
| C-H | O=C1C[C](S)CCN1O + hydrogen atom ([H]) | 93.4 |
| C-H | O=C1CC(S)[CH]CN1O + hydrogen atom ([H]) | 99.0 |

## O=C1CC(S)CCN1[N+](=O)[O-]

| bond | radicals formed | bond dissociation enthalpy (kcal/mol) |
| --- | --- | --- |
| N-N | O=C1CC(S)CC[N]1 + O=[N+][O-] | 44.5 |
| C-S | O=C1C[CH]CCN1[N+](=O)[O-] + sulfanyl radical ([SH]) | 73.6 |
| S-H | O=C1CC([S])CCN1[N+](=O)[O-] + hydrogen atom ([H]) | 88.1 |
| C-H | O=C1C[C](S)CCN1[N+](=O)[O-] + hydrogen atom ([H]) | 93.2 |
| C-H | O=C1[CH]C(S)CCN1[N+](=O)[O-] + hydrogen atom ([H]) | 93.2 |
| C-H | O=C1CC(S)C[CH]N1[N+](=O)[O-] + hydrogen atom ([H]) | 95.5 |
| C-H | O=C1CC(S)[CH]CN1[N+](=O)[O-] + hydrogen atom ([H]) | 99.9 |

## O=C1CC(S)CCN1c1ccccc1

| bond | radicals formed | bond dissociation enthalpy (kcal/mol) |
| --- | --- | --- |
| C-S | O=C1C[CH]CCN1c1ccccc1 + sulfanyl radical ([SH]) | 72.8 |
| S-H | O=C1CC([S])CCN1c1ccccc1 + hydrogen atom ([H]) | 87.9 |
| C-H | O=C1CC(S)C[CH]N1c1ccccc1 + hydrogen atom ([H]) | 90.9 |
| C-H | O=C1C[C](S)CCN1c1ccccc1 + hydrogen atom ([H]) | 92.8 |
| C-H | O=C1[CH]C(S)CCN1c1ccccc1 + hydrogen atom ([H]) | 92.9 |
| C-H | O=C1CC(S)[CH]CN1c1ccccc1 + hydrogen atom ([H]) | 98.1 |
| C-N | O=C1CC(S)CC[N]1 + phenyl radical ([c]1ccccc1) | 104.7 |
| C-H | O=C1CC(S)CCN1c1[c]cccc1 + hydrogen atom ([H]) | 111.9 |
| C-H | O=C1CC(S)CCN1c1c[c]ccc1 + hydrogen atom ([H]) | 112.7 |
| C-H | O=C1CC(S)CCN1c1cc[c]cc1 + hydrogen atom ([H]) | 113.2 |

## O=C1CC([N+](=O)[O-])CCN1Br

| bond | radicals formed | bond dissociation enthalpy (kcal/mol) |
| --- | --- | --- |
| Br-N | O=C1CC([N+](=O)[O-])CC[N]1 + bromine atom ([Br]) | 54.6 |
| C-N | O=C1C[CH]CCN1Br + O=[N+][O-] | 60.4 |
| C-H | O=C1CC([N+](=O)[O-])C[CH]N1Br + hydrogen atom ([H]) | 93.1 |
| C-H | O=C1C[C]([N+](=O)[O-])CCN1Br + hydrogen atom ([H]) | 94.6 |
| C-H | O=C1[CH]C([N+](=O)[O-])CCN1Br + hydrogen atom ([H]) | 96.5 |
| C-H | O=C1CC([N+](=O)[O-])[CH]CN1Br + hydrogen atom ([H]) | 100.9 |

## O=C1CC([N+](=O)[O-])CCN1C1CC1

| bond | radicals formed | bond dissociation enthalpy (kcal/mol) |
| --- | --- | --- |
| C-N | O=C1C[CH]CCN1C1CC1 + O=[N+][O-] | 60.8 |
| C-H | O=C1CC([N+](=O)[O-])C[CH]N1C1CC1 + hydrogen atom ([H]) | 90.7 |
| C-H | O=C1C[C]([N+](=O)[O-])CCN1C1CC1 + hydrogen atom ([H]) | 93.0 |
| C-H | O=C1[CH]C([N+](=O)[O-])CCN1C1CC1 + hydrogen atom ([H]) | 95.4 |
| C-H | O=C1CC([N+](=O)[O-])[CH]CN1C1CC1 + hydrogen atom ([H]) | 101.3 |
| C-H | O=C1CC([N+](=O)[O-])CCN1[C]1CC1 + hydrogen atom ([H]) | 102.0 |
| C-N | O=C1CC([N+](=O)[O-])CC[N]1 + [CH]1CC1 | 102.3 |
| C-H | O=C1CC([N+](=O)[O-])CCN1C1[CH]C1 + hydrogen atom ([H]) | 108.6 |

## O=C1CC([N+](=O)[O-])CCN1F

| bond | radicals formed | bond dissociation enthalpy (kcal/mol) |
| --- | --- | --- |
| C-N | O=C1C[CH]CCN1F + O=[N+][O-] | 59.7 |
| F-N | O=C1CC([N+](=O)[O-])CC[N]1 + fluorine atom ([F]) | 72.0 |
| C-H | O=C1C[C]([N+](=O)[O-])CCN1F + hydrogen atom ([H]) | 94.9 |
| C-H | O=C1CC([N+](=O)[O-])C[CH]N1F + hydrogen atom ([H]) | 95.2 |
| C-H | O=C1[CH]C([N+](=O)[O-])CCN1F + hydrogen atom ([H]) | 97.0 |
| C-H | O=C1CC([N+](=O)[O-])[CH]CN1F + hydrogen atom ([H]) | 101.0 |